**Isomers, calculated (gas phase, 298.15 K)**

C5H10S2 (±1.4 kJ/mol)

isomer	ΔH relative to the lowest isomer listed (kJ/mol)
S[C@H]1CCCSC1	0
S[C@H]1CCCCS1	5
CS[C@H]1CCSC1	21
C1CCSCSC1	37
CSC[C@H]1C[C@@H]1S	113

C5H6F6 (±2 kJ/mol)

isomer	ΔH relative to the lowest isomer listed (kJ/mol)
FC(F)(F)CCCC(F)(F)F	0
C[C@H](CC(F)(F)F)C(F)(F)F	1

C9H18N2 (±0.9 kJ/mol)

isomer	ΔH relative to the lowest isomer listed (kJ/mol)
CC(C)[C@H]1C[C@@H]2NCNC[C@@H]21	0
CC(C)[C@H]1C[C@H]2NCNC[C@H]21	8
CC(C)[C@H]1C[C@H]2NCNC[C@@H]21	32
CC(C)[C@H]1C[C@@H]2NCNC[C@H]21	42

C12H6F3N5O3 (±4 kJ/mol)

isomer	ΔH relative to the lowest isomer listed (kJ/mol)
O=C(Oc1n[nH]c(OC(F)(F)F)n1)c1ccc2ccnnc2c1	0
COc1cc(C#Cc2cc(C(=O)OC(F)(F)F)nnn2)ncn1	247

C14H14N4O (±1.2 kJ/mol)

isomer	ΔH relative to the lowest isomer listed (kJ/mol)
O/N=C(/C=C/c1ccncn1)CCc1ccncc1	0
O/N=C(\C=C\c1ccncn1)CCc1ccncc1	12
O/N=C(/C=C\c1ccncn1)CCc1ccncc1	24
O/N=C(\C=C/c1ccncn1)CCc1ccncc1	24

C6H11NO (±1.5 kJ/mol)

isomer	ΔH relative to the lowest isomer listed (kJ/mol)
CC/C(C)=C\C(N)=O	0
CC(=O)NC=C(C)C	7
CC(C)[C@](C)(O)C#N	36
CCC[C@](C)(O)C#N	41
C/C(C=O)=C\N(C)C	115
C=CC/C(O)=C/CN	125
N/C=C(\O)CC1CC1	149
C#CC[C@](N)(O)CC	161
CC#C[C@](N)(O)CC	166
CC#CC[C@H](O)CN	180
C/C(=C\[C@H]1CO1)CN	203
NCCC=C=CCO	206